Reaction energies, computed (isolated molecules, 298.15 K, ±0.6 kcal/mol)

reaction: heat of reaction (kcal/mol)
- CC#CC(C=O)CBr + [H][H] (hydrogen) ⇌ CC#CC(CO)CBr: -20.5
- CC#CC(C=O)CBr + Cl (hydrogen chloride) ⇌ CC#CC(C=O)CCl + Br (hydrogen bromide): 2.2
- CC#CC(C=O)CCF + NO (hydroxylamine) ⇌ CC#CC(C=NO)CCF + O (water): -12.1
- CC#CC(C=O)CCF + O (water) ⇌ CC#CC(CCF)C(O)O: -7.3
- CC#CC(C=O)CS + [H][H] (hydrogen) ⇌ CC=CC(C=O)CS: -39.7
- CC#CC(C=O)CS + [H][H] (hydrogen) ⇌ CC#CC(CO)CS: -19.0
- CC#CCC(C=O)C(=O)O + CO (methanol) ⇌ CC#CCC(C(=O)O)C(O)OC: -15.7
- CC#CCC(C=O)C(=O)O + C (methane) ⇌ CC#CCC + O=CCC(=O)O: 3.6
- CC#CCC(C=O)[Si](C)(C)C + C#N (hydrogen cyanide) ⇌ CC#CCC(C(O)C#N)[Si](C)(C)C: -11.6
- CC#CCC(C=O)[Si](C)(C)C + CN (methylamine) ⇌ CC#CCC(C=NC)[Si](C)(C)C + O (water): -3.9
- CC#CCC(Cl)C=O + C (methane) ⇌ C#CC (propyne) + CCC(Cl)C=O: 4.8
- CC#CCC(Cl)C=O + ClCl (chlorine) ⇌ CC#CCC(Cl)(Cl)C=O + Cl (hydrogen chloride): -26.6
- CC#CCC(N)C=O + C (methane) ⇌ CC#CC + CC(N)C=O: 2.6
- CC#CCC(N)C=O + NO (hydroxylamine) ⇌ CC#CCC(N)C=NO + O (water): -12.8
- CC#CCCC=O + ClCl (chlorine) ⇌ CC#CC(Cl)CC=O + Cl (hydrogen chloride): -26.1
- CC#CCCC=O + NO (hydroxylamine) ⇌ CC#CCCC=NO + O (water): -12.5